# Tautomers, computed (isolated molecules, 298.15 K, ±1.5 kJ/mol)

tautomer A: tautomer B | ΔH (A to B) (kJ/mol) | ΔG (A to B) (kJ/mol) | B at equilibrium (%)
C=C(O)NCC=NO: CC(=O)NCCN=O | -48 | -49 | >99
CC(=O)NCC=NO: CC(=O)NCCN=O | 59 | 60 | <1
CC(O)=NCC=NO: CC(=O)NCCN=O | 7 | 1 | 42
C=C(O)NCCN=O: CC(=O)NCCN=O | -109 | -111 | >99